Effects of one substituent, calculated (gas phase, 298.15 K, machine-learned potential, ±2 kJ/mol)

Bond dissociation enthalpy:

substituent	molecule	product	bond dissociation enthalpy (kJ/mol)
propynyl	CC#CC(C#N)CC	CC#C[CH]C#N + [CH2]C	301.5
amino	CCC(N)C#N	[CH2]C + N#C[CH]N	310.4
silyl	CCC([SiH3])C#N	[CH2]C + N#C[CH][SiH3]	334.5
allyl	C=CCC(C#N)CC	C=CC[CH]C#N + [CH2]C	344.1
bromo	CCC(Br)C#N	[CH2]C + N#C[CH]Br	344.7

Deprotonation enthalpy:

substituent	molecule	product	deprotonation enthalpy (kJ/mol)
methylsulfonyl	CS(=O)(=O)CNC(=O)NCC(F)(F)F	CS(=O)(=O)C[N-]C(=O)NCC(F)(F)F	1405.9
formyl	O=CCNC(=O)NCC(F)(F)F	O=CC[N-]C(=O)NCC(F)(F)F	1440.7
acetamido	CC(=O)NCNC(=O)NCC(F)(F)F	CC(=O)NC[N-]C(=O)NCC(F)(F)F	1442.3
ethynyl	C#CCNC(=O)NCC(F)(F)F	C#CC[N-]C(=O)NCC(F)(F)F	1454.5
amino	NCNC(=O)NCC(F)(F)F	NC[N-]C(=O)NCC(F)(F)F	1470.7

substituent	molecule	product	deprotonation enthalpy (kJ/mol)
hydroxymethyl	COC(=O)CC(N)CCO	COC(=O)CC([NH-])CCO	1567.7
cyano	COC(=O)CC(N)CC#N	COC(=O)CC([NH-])CC#N	1577.1
acetoxy	COC(=O)CC(N)COC(C)=O	COC(=O)CC([NH-])COC(C)=O	1600.7
tert-butyl	COC(=O)CC(N)CC(C)(C)C	COC(=O)CC([NH-])CC(C)(C)C	1608.5
methyl	CCC(N)CC(=O)OC	CCC([NH-])CC(=O)OC	1631.7